Calculated electron affinities of radicals (gas phase, 298.15 K, from a machine-learned potential, ±0.5 kcal/mol)

radical: anion | electron affinity (kcal/mol)
[CH2]C(=O)CC(=O)OC: [CH2-]C(=O)CC(=O)OC | 48.3
COC(=O)[CH]C(C)=O: COC(=O)[CH-]C(C)=O | 63.5